Calculated acidities (gas phase, 298.15 K, machine-learned potential, ±2 kJ/mol)

**CC(=O)OOC(=O)CC=O**

{"ion_formed": "CC(=O)OOC(=O)[CH-]C=O", "atom": "C", "deprotonation_enthalpy_kj_per_mol": 1371.3}

**C=C(C)C(O)(O)COC**

{"ion_formed": "C=C(C)C([O-])(O)COC", "atom": "O", "deprotonation_enthalpy_kj_per_mol": 1499.0}

**CSCNC(=O)CC(F)(F)F**

{"ion_formed": "CSC[N-]C(=O)CC(F)(F)F", "atom": "N", "deprotonation_enthalpy_kj_per_mol": 1440.9}
{"ion_formed": "CSCNC(=O)[CH-]C(F)(F)F", "atom": "C", "deprotonation_enthalpy_kj_per_mol": 1465.7}

**O=[N+]([O-])CCCP(=O)(O)O**

{"ion_formed": "O=[N+]([O-])CCCP(=O)([O-])O", "atom": "O", "deprotonation_enthalpy_kj_per_mol": 1350.6}

**NCNC(=O)C(CS)Cc1ccccc1**

{"ion_formed": "NCNC(=O)C(C[S-])Cc1ccccc1", "atom": "S", "deprotonation_enthalpy_kj_per_mol": 1418.7}
{"ion_formed": "NC[N-]C(=O)C(CS)Cc1ccccc1", "atom": "N", "deprotonation_enthalpy_kj_per_mol": 1453.0}
{"ion_formed": "NCNC(=O)[C-](CS)Cc1ccccc1", "atom": "C", "deprotonation_enthalpy_kj_per_mol": 1508.7}
{"ion_formed": "[NH-]CNC(=O)C(CS)Cc1ccccc1", "atom": "N", "deprotonation_enthalpy_kj_per_mol": 1584.8}

**NC(C(=O)O)C(=O)O**

{"ion_formed": "NC(C(=O)[O-])C(=O)O", "atom": "O", "deprotonation_enthalpy_kj_per_mol": 1339.0}
{"ion_formed": "N[C-](C(=O)O)C(=O)O", "atom": "C", "deprotonation_enthalpy_kj_per_mol": 1390.4}